Bond lengths and angles (calculated, gas phase, atoms numbered as in the SMILES, hydrogens last)

CS[C@@]1(CCc2cn[nH]c2C)C[C@@H]1OC(F)(F)F

bond: length (Å)
C1-S2: 1.803
S2-C3: 1.783
C3-C4: 1.512
C4-C5: 1.533
C5-C6: 1.495
C6:C7: 1.414
C7:N8: 1.327
N8:N9: 1.346
N9:C10: 1.357
C10-C11: 1.489
C3-C12: 1.517
C12-C13: 1.484
C13-O14: 1.417
O14-C15: 1.341
C15-F16: 1.338
C15-F17: 1.339
C15-F18: 1.319
C13-C3: 1.509
C10:C6: 1.381

angle: value (degrees)
C1-S2-C3: 99.8
S2-C3-C4: 117.4
S2-C3-C12: 114.6
S2-C3-C13: 114.3
C4-C3-C12: 118.5
C4-C3-C13: 120.2
C12-C3-C13: 58.7
C3-C4-C5: 113.5
C4-C5-C6: 113.1
C5-C6-C7: 127.3
C5-C6-C10: 128.2
C7-C6-C10: 104.3
C6-C7-N8: 112.3
C7-N8-N9: 103.8

CS[C@@]1(CCc2nnno2)SC[C@@H](NO)[C@@H]1C(C)C

bond: length (Å)
C1-S2: 1.799
S2-C3: 1.848
C3-C4: 1.530
C4-C5: 1.532
C5-C6: 1.485
C6:N7: 1.299
N7:N8: 1.377
N8:N9: 1.247
N9:O10: 1.423
C3-S11: 1.815
S11-C12: 1.803
C12-C13: 1.537
C13-N14: 1.460
N14-O15: 1.441
C13-C16: 1.558
C16-C17: 1.549
C17-C18: 1.527
C17-C19: 1.527
C16-C3: 1.552
O10:C6: 1.324

angle: value (degrees)
C1-S2-C3: 103.3
S2-C3-C4: 110.3
S2-C3-S11: 111.5
S2-C3-C16: 103.5
C4-C3-S11: 108.2
C4-C3-C16: 118.3
S11-C3-C16: 104.9
C3-C4-C5: 114.4
C4-C5-C6: 113.4
C5-C6-N7: 127.9
C5-C6-O10: 119.3
N7-C6-O10: 112.7
C6-N7-N8: 104.1
N7-N8-N9: 112.2

CS[C@]1(CN)CC[C@@H]([C@@H](C(C)=O)n2cnnc2O[C@H](C)O)CC1

bond: length (Å)
C1-S2: 1.802
S2-C3: 1.829
C3-C4: 1.541
C4-N5: 1.452
C3-C6: 1.532
C6-C7: 1.525
C7-C8: 1.528
C8-C9: 1.532
C9-C10: 1.541
C10-C11: 1.505
C10=O12: 1.207
C9-N13: 1.454
N13:C14: 1.371
C14:N15: 1.301
N15:N16: 1.392
N16:C17: 1.307
C17-O18: 1.327
O18-C19: 1.462
C19-C20: 1.499
C19-O21: 1.377
C8-C22: 1.529
C22-C23: 1.529
C23-C3: 1.531
C17:N13: 1.356

angle: value (degrees)
C1-S2-C3: 103.1
S2-C3-C4: 109.9
S2-C3-C6: 104.0
S2-C3-C23: 111.0
C4-C3-C6: 112.2
C4-C3-C23: 110.4
C6-C3-C23: 109.1
C3-C4-N5: 117.3
C3-C6-C7: 112.7
C6-C7-C8: 110.9
C7-C8-C9: 112.0
C7-C8-C22: 109.8
C9-C8-C22: 110.1
C8-C9-C10: 113.6